**Heats of reaction, computed (isolated molecules, 298.15 K, ±3 kJ/mol)**

reaction: type; ΔH (kJ/mol); Gibbs energy of reaction (kJ/mol)
- C#CCCCN + chlorine, ClCl = C#CC(Cl)CCN + hydrogen chloride, Cl: chlorination of a saturated carbon; -114; -112
- CP(C)C1CNCSC1 + chlorine, ClCl = CP(C)C1(Cl)CNCSC1 + hydrogen chloride, Cl: chlorination of a saturated carbon; -144; -139
- Oc1ccc2c(Br)c[nH]c2c1 + nitric acid, O[N+](=O)[O-] = O=[N+]([O-])c1cc(O)cc2[nH]cc(Br)c12 + water, O: nitration of the aromatic ring with nitric acid; -97; -92
- COc1nncs1 + chlorine, ClCl = ClCOc1nncs1 + hydrogen chloride, Cl: chlorination of a saturated carbon; -115; -113
- CC(=O)NCSCNC(C)=O + chlorine, ClCl = CC(=O)NCSC(Cl)NC(C)=O + hydrogen chloride, Cl: chlorination of a saturated carbon; -119; -114
- COCCC(O)(OC)c1ccc(C#N)cc1 + chlorine, ClCl = COCCC(O)(OC)c1ccc(C#N)cc1Cl + hydrogen chloride, Cl: chlorination of the aromatic ring; -84; -81
- CC(=O)N1CCCSC1 + hydrogen peroxide, OO = CC(=O)N1CCCS(=O)C1 + water, O: oxidation of the sulfur atom with hydrogen peroxide; -218; -211